Conformers (computed, gas phase, atoms numbered as in the SMILES, hydrogens last, machine-learned potential, ±0.4 kJ/mol)

CNS(=O)(=O)c1cccc(N)c1:

{"conformer": "1", "shape": "C1-N2-S3-O4 -177°; N2-S3-C6-C7 -83°; C9-C10-N11-H20 -27°", "relative_energy_kj_per_mol": 0.0}
{"conformer": "2", "shape": "C1-N2-S3-O4 52°; N2-S3-C6-C7 92°; C9-C10-N11-H20 157°", "relative_energy_kj_per_mol": 0.2}
{"conformer": "3", "shape": "C1-N2-S3-O4 31°; N2-S3-C6-C7 106°; C9-C10-N11-H20 159°", "relative_energy_kj_per_mol": 4.6}
{"conformer": "4", "shape": "C1-N2-S3-O4 -162°; N2-S3-C6-C7 75°; C9-C10-N11-H20 157°", "relative_energy_kj_per_mol": 4.7}
{"conformer": "5", "shape": "C1-N2-S3-O4 30°; N2-S3-C6-C7 100°; C9-C10-N11-H20 158°", "relative_energy_kj_per_mol": 4.7}

CNS(=O)(=O)c1cccc(S(C)(=O)=O)c1:

{"conformer": "1", "shape": "C1-N2-S3-O4 178°; N2-S3-C6-C7 92°; C9-C10-S11-C12 98°", "relative_energy_kj_per_mol": 0.0}
{"conformer": "2", "shape": "C1-N2-S3-O4 -176°; N2-S3-C6-C7 99°; C9-C10-S11-C12 97°", "relative_energy_kj_per_mol": 0.4}
{"conformer": "3", "shape": "C1-N2-S3-O4 29°; N2-S3-C6-C7 -83°; C9-C10-S11-C12 -98°", "relative_energy_kj_per_mol": 3.9}
{"conformer": "4", "shape": "C1-N2-S3-O4 -161°; N2-S3-C6-C7 -110°; C9-C10-S11-C12 -91°", "relative_energy_kj_per_mol": 4.6}

COC(=O)CNS(=O)(=O)c1cccc(Br)c1:

{"conformer": "1", "shape": "C1-O2-C3-O4 1°; O2-C3-C5-N6 158°; C3-C5-N6-S7 -89°; C5-N6-S7-O8 -53°; N6-S7-C10-C11 87°", "relative_energy_kj_per_mol": 0.0}
{"conformer": "2", "shape": "C1-O2-C3-O4 3°; O2-C3-C5-N6 26°; C3-C5-N6-S7 85°; C5-N6-S7-O8 48°; N6-S7-C10-C11 -91°", "relative_energy_kj_per_mol": 7.1}
{"conformer": "3", "shape": "C1-O2-C3-O4 -1°; O2-C3-C5-N6 172°; C3-C5-N6-S7 154°; C5-N6-S7-O8 -157°; N6-S7-C10-C11 80°", "relative_energy_kj_per_mol": 10.5}
{"conformer": "4", "shape": "C1-O2-C3-O4 1°; O2-C3-C5-N6 160°; C3-C5-N6-S7 -83°; C5-N6-S7-O8 24°; N6-S7-C10-C11 107°", "relative_energy_kj_per_mol": 12.3}
{"conformer": "5", "shape": "C1-O2-C3-O4 -1°; O2-C3-C5-N6 -21°; C3-C5-N6-S7 178°; C5-N6-S7-O8 50°; N6-S7-C10-C11 93°", "relative_energy_kj_per_mol": 15.7}